**Reaction enthalpies from bond strengths (computed, gas phase, 298.15 K, bond dissociation enthalpies in kJ/mol, ±2 kJ/mol)**

CC(C)c1c[nH]c([N+](=O)[O-])n1 + chlorine (ClCl) -> hydrogen chloride (Cl) + CC(C)c1nc([N+](=O)[O-])[nH]c1Cl: ΔH -107.4 kJ/mol
  broken: H-C in CC(C)c1c[nH]c([N+](=O)[O-])n1 505.2, Cl-Cl in chlorine (ClCl) 242.0
  formed: H-Cl in hydrogen chloride (Cl) 431.1, C-Cl in CC(C)c1nc([N+](=O)[O-])[nH]c1Cl 423.5